Computed geometry (gas phase, Å, at the energy minimum):

FC(F)[C@H]1C[N@@]1C(F)(F)F, C4H4F5N

Rotational constants (GHz): 2.454, 0.940, 0.810

14
C4H4F5N
F 2.491 -1.008 -0.526
C 1.568 -0.212 0.075
F 2.147 0.997 0.270
C 0.412 -0.081 -0.873
C -0.760 -0.978 -0.724
N -0.889 0.457 -0.497
C -1.162 0.925 0.800
F -0.673 2.147 0.956
F -0.661 0.171 1.805
F -2.477 0.961 0.984
H 1.324 -0.639 1.043
H 0.727 0.227 -1.861
H -0.772 -1.620 0.146
H -1.275 -1.345 -1.597

FC(F)[C@H]1CN1c1cccs1, C7H7F2NS

Rotational constants (GHz): 1.768, 0.668, 0.573

18
C7H7F2NS
F -0.801 3.103 0.869
C -0.785 1.758 0.669
F -1.862 1.251 1.323
C -0.901 1.476 -0.793
C 0.340 1.436 -1.598
N -0.398 0.208 -1.332
C 0.161 -0.742 -0.456
C -0.511 -1.577 0.391
C 0.362 -2.471 1.069
C 1.670 -2.306 0.722
S 1.861 -1.048 -0.431
H 0.116 1.348 1.124
H -1.828 1.818 -1.233
H 1.274 1.581 -1.066
H 0.325 1.772 -2.624
H -1.582 -1.544 0.517
H 0.030 -3.210 1.782
H 2.530 -2.851 1.068

FC(F)[N@]1C[C@H]1Br, C3H4BrF2N

Rotational constants (GHz): 4.142, 0.846, 0.766

11
C3H4BrF2N
F -1.839 -1.343 0.542
C -0.503 -1.195 0.566
F -0.202 -0.637 1.779
N -0.115 -0.390 -0.535
C 1.104 0.416 -0.407
C -0.235 1.034 -0.376
Br -0.907 2.009 -1.867
H -0.023 -2.169 0.522
H 1.691 0.474 -1.310
H 1.642 0.377 0.531
H -0.613 1.424 0.556

FC(F)[N@]1C[C@@H]1Br, C3H4BrF2N

Rotational constants (GHz): 3.760, 1.025, 0.909

11
C3H4BrF2N
F -1.810 1.204 -1.197
C -0.772 0.350 -1.097
F 0.312 1.028 -1.560
N -0.657 -0.051 0.258
C 0.429 0.469 1.096
C 0.375 -0.952 0.692
Br 1.694 -1.643 -0.514
H -0.942 -0.508 -1.743
H 1.180 1.072 0.608
H 0.134 0.763 2.092
H 0.058 -1.731 1.367

FC(F)[N@]1C[C@@H]1C1CCC1, C7H11F2N

Rotational constants (GHz): 2.782, 0.783, 0.702

21
C7H11F2N
F 0.903 -1.344 -2.042
C -0.431 -1.077 -2.222
F -0.662 -1.303 -3.534
N -0.818 0.242 -1.917
C 0.185 1.303 -1.874
C -0.477 0.842 -0.624
C 0.278 0.112 0.443
C -0.480 -0.911 1.322
C 0.336 -0.402 2.530
C 0.606 0.894 1.736
H -0.993 -1.796 -1.630
H -0.114 2.225 -2.349
H 1.217 1.010 -2.006
H -1.295 1.446 -0.245
H 1.183 -0.342 0.042
H -0.406 -1.964 1.055
H -1.532 -0.636 1.413
H -0.172 -0.316 3.488
H 1.248 -0.982 2.660
H 1.586 1.358 1.816
H -0.162 1.642 1.937

FC(F)[N@]1C[C@H]1S, C3H5F2NS

Rotational constants (GHz): 5.463, 1.110, 1.078

12
C3H5F2NS
F 2.037 0.893 -1.250
C 0.706 0.690 -1.230
F 0.476 -0.393 -2.036
N 0.294 0.496 0.108
C 0.400 -0.859 0.666
C -0.917 -0.274 0.332
S -2.097 0.319 1.528
H 0.199 1.544 -1.674
H 0.722 -0.885 1.696
H 0.776 -1.641 0.021
H -1.416 -0.682 -0.537
H -1.178 0.792 2.377